Isomers (calculated, isolated molecules, 298.15 K):

**C8H13BSi (±0.5 kcal/mol)**

isomer	enthalpy above the lowest of these (kcal/mol)
Cc1ccc(BC[SiH3])cc1	0.0
Cc1ccc(CB[SiH3])cc1	20.7

**C7H12FNO (±0.2 kcal/mol)**

isomer	enthalpy above the lowest of these (kcal/mol)
CC(=O)[C@H]1CCC[C@H](F)N1	0.0
CC(=O)[C@H]1CCC[C@@H](F)N1	1.7

**C13H11NO (±0.2 kcal/mol)**

isomer	enthalpy above the lowest of these (kcal/mol)
CC#C/C=C/OCc1ccc(C#N)cc1	0.0
CC#C/C=C\OCc1ccc(C#N)cc1	0.3

**C11H21FO2 (±0.2 kcal/mol)**

isomer	enthalpy above the lowest of these (kcal/mol)
OCC[C@H](CO)C[C@@H]1CC[C@@H](F)CC1	0.0
OCC[C@H](CO)C[C@@H]1CC[C@H](F)CC1	1.9

**C11H12O (±0.5 kcal/mol)**

isomer	enthalpy above the lowest of these (kcal/mol)
CCc1ccc2cc(C)oc2c1	0.0
CCc1cc2ccc(C)cc2o1	0.3
CC(C)c1cc2ccccc2o1	1.1
CC(C)c1ccc2ccoc2c1	4.7
C=C(C)c1cccc(C(C)=O)c1	8.1
C#CCc1cccc(COC)c1	55.4

**C6H12N2O2 (±0.2 kcal/mol)**

isomer	enthalpy above the lowest of these (kcal/mol)
COC/N=C/CNC(C)=O	0.0
COC/N=C\CNC(C)=O	6.1

**C15H19BrO2S2 (±0.3 kcal/mol)**

isomer	enthalpy above the lowest of these (kcal/mol)
O[C@H]1C[C@H](OC[C@@H]2CCc3ccccc3SC2)S[C@@H]1Br	0.0
O[C@H]1C[C@H](OC[C@@H]2CCc3ccccc3SC2)S[C@H]1Br	0.5
O[C@H]1C[C@@H](OC[C@H]2CCc3ccccc3SC2)S[C@H]1Br	0.7
O[C@H]1C[C@H](OC[C@H]2CCc3ccccc3SC2)S[C@@H]1Br	1.4

**C17H25NO4 (±0.9 kcal/mol)**

isomer	enthalpy above the lowest of these (kcal/mol)
CO[C@]1(CC(=O)[C@]2(C(C)C)CCc3ocnc3C2)CCOC1	0.0
CCO[C@H]1Cc2c(O[C@H]3CC[C@@H]4OCC[C@@H]4C3)c[nH]c2CO1	5.0